Computed positions (Å), relaxed molecules. Atoms in the order of the SMILES, hydrogens last

**C[S@](=O)C#CCC1CCC1**

Bonds of each atom but hydrogen, with their lengths:
C1: S2 1.799, H11 1.087, H12 1.087, H13 1.087
S2: C1 1.799, O3 1.475, C4 1.727
O3: S2 1.475
C4: S2 1.727, C5 1.211
C5: C4 1.211, C6 1.460
C6: C5 1.460, C7 1.527, H14 1.092, H15 1.091
C7: C6 1.527, C8 1.544, C10 1.544, H16 1.091
C8: C7 1.544, C9 1.543, H17 1.088, H18 1.090
C9: C8 1.543, C10 1.545, H19 1.086, H20 1.089
C10: C7 1.544, C9 1.545, H21 1.090, H22 1.087

Double bond: S2=O3
Triple bond: C4#C5

atom x y z
C1 1.704 -2.035 3.113
S2 2.139 -2.019 1.367
O3 3.107 -0.922 1.179
C4 0.587 -1.493 0.822
C5 -0.443 -1.132 0.297
C6 -1.660 -0.635 -0.338
C7 -1.417 0.647 -1.131
C8 -0.308 0.680 -2.205
C9 -0.028 2.142 -1.797
C10 -0.725 1.848 -0.450
H11 1.432 -1.024 3.405
H12 2.592 -2.364 3.647
H13 0.880 -2.728 3.266
H14 -2.413 -0.456 0.432
H15 -2.056 -1.408 -0.999
H16 -2.365 0.964 -1.567
H17 -0.592 0.474 -3.235
H18 0.521 0.032 -1.920
H19 1.008 2.467 -1.766
H20 -0.606 2.841 -2.399
H21 -0.004 1.506 0.292
H22 -1.357 2.618 -0.014

**COCC[C@H](O)S**

Bonds of each atom but hydrogen, with their lengths:
C1: O2 1.412, H8 1.092, H9 1.093, H10 1.085
O2: C1 1.412, C3 1.418
C3: O2 1.418, C4 1.514, H11 1.096, H12 1.095
C4: C3 1.514, C5 1.526, H13 1.091, H14 1.091
C5: C4 1.526, O6 1.396, S7 1.841, H15 1.087
O6: C5 1.396, H16 0.966
S7: C5 1.841, H17 1.336

C5 [C@H]: H15, O6, S7 anticlockwise seen from C4

atom x y z
C1 0.529 2.224 -0.933
O2 -0.223 1.068 -0.628
C3 0.512 -0.118 -0.881
C4 -0.309 -1.308 -0.431
C5 -0.714 -1.270 1.040
O6 -1.645 -0.268 1.321
S7 0.812 -1.133 2.061
H8 1.437 2.267 -0.327
H9 0.805 2.237 -1.990
H10 -0.095 3.084 -0.712
H11 0.733 -0.193 -1.952
H12 1.465 -0.076 -0.343
H13 0.265 -2.216 -0.623
H14 -1.228 -1.359 -1.017
H15 -1.186 -2.211 1.310
H16 -1.329 0.531 0.879
H17 0.173 -1.256 3.228

**N#C[C@H](O)/C=C/C(=O)Br**

Bonds of each atom but hydrogen, with their lengths:
N1: C2 1.156
C2: N1 1.156, C3 1.476
C3: C2 1.476, O4 1.409, C5 1.506, H10 1.090
O4: C3 1.409, H11 0.960
C5: C3 1.506, C6 1.333, H12 1.081
C6: C5 1.333, C7 1.475, H13 1.084
C7: C6 1.475, O8 1.184, Br9 1.959
O8: C7 1.184
Br9: C7 1.959

Double bonds: C5=C6, C7=O8
Triple bond: N1#C2

C3 [C@H]: H10, O4, C5 anticlockwise seen from C2
C5=C6 E: C3 and C7 on opposite sides

atom x y z
N1 -1.950 -2.281 0.322
C2 -0.885 -1.900 0.083
C3 0.470 -1.382 -0.190
O4 1.404 -1.857 0.752
C5 0.496 0.121 -0.273
C6 -0.566 0.907 -0.100
C7 -0.545 2.381 -0.158
O8 -1.490 3.072 0.021
Br9 1.187 3.202 -0.562
H10 0.792 -1.791 -1.148
H11 1.165 -1.518 1.618
H12 1.473 0.541 -0.468
H13 -1.552 0.505 0.103

**OC/C=C\[C@H]1C[C@H]1S**

Bonds of each atom but hydrogen, with their lengths:
O1: C2 1.425, H9 0.959
C2: O1 1.425, C3 1.494, H10 1.091, H11 1.089
C3: C2 1.494, C4 1.338, H12 1.084
C4: C3 1.338, C5 1.474, H13 1.084
C5: C4 1.474, C6 1.509, C7 1.519, H14 1.079
C6: C5 1.509, C7 1.499, H15 1.078, H16 1.080
C7: C5 1.519, C6 1.499, S8 1.779, H17 1.080
S8: C7 1.779, H18 1.339

Double bond: C3=C4

C3=C4 Z: C2 and C5 on the same side

atom x y z
O1 0.620 -2.076 2.698
C2 0.087 -1.962 1.381
C3 1.028 -1.245 0.468
C4 0.794 -0.098 -0.181
C5 -0.449 0.693 -0.148
C6 -0.376 2.186 -0.351
C7 -0.999 1.330 -1.412
S8 -0.153 1.211 -2.973
H9 0.880 -1.197 2.980
H10 -0.893 -1.483 1.404
H11 -0.057 -2.987 1.042
H12 2.003 -1.705 0.359
H13 1.584 0.306 -0.803
H14 -1.219 0.352 0.526
H15 -1.022 2.819 0.236
H16 0.601 2.593 -0.567
H17 -2.076 1.361 -1.485
H18 -0.352 -0.098 -3.173

**O=C(/C=C\[C@H](O)c1ccc(Cl)cc1)C1CCC1**

Bonds of each atom but hydrogen, with their lengths:
O1: C2 1.222
C2: O1 1.222, C3 1.481, C14 1.499
C3: C2 1.481, C4 1.341, H18 1.083
C4: C3 1.341, C5 1.516, H19 1.083
C5: C4 1.516, O6 1.413, C7 1.507, H20 1.097
O6: C5 1.413, H21 0.966
C7: C5 1.507, C8 1.394, C13 1.390
C8: C7 1.394, C9 1.387, H22 1.083
C9: C8 1.387, C10 1.389, H23 1.080
C10: C9 1.389, Cl11 1.734, C12 1.387
Cl11: C10 1.734
C12: C10 1.387, C13 1.391, H24 1.080
C13: C7 1.390, C12 1.391, H25 1.080
C14: C2 1.499, C15 1.558, C17 1.537, H26 1.092
C15: C14 1.558, C16 1.545, H27 1.086, H28 1.090
C16: C15 1.545, C17 1.545, H29 1.086, H30 1.089
C17: C14 1.537, C16 1.545, H31 1.086, H32 1.089

Double bonds: O1=C2, C3=C4
Aromatic bonds: C7:C8, C7:C13, C8:C9, C9:C10, C10:C12, C12:C13

C5 [C@H]: H20, O6, C7 anticlockwise seen from C4
C3=C4 Z: C2 and C5 on the same side

atom x y z
O1 2.247 0.050 -0.418
C2 1.885 -0.519 0.601
C3 0.754 -0.033 1.424
C4 -0.230 0.754 0.966
C5 -0.336 1.273 -0.454
O6 0.605 2.302 -0.684
C7 -1.723 1.793 -0.733
C8 -2.789 0.897 -0.785
C9 -4.084 1.338 -1.016
C10 -4.307 2.697 -1.198
Cl11 -5.919 3.263 -1.494
C12 -3.261 3.606 -1.152
C13 -1.968 3.149 -0.919
C14 2.533 -1.786 1.071
C15 1.675 -3.079 0.935
C16 2.969 -3.819 0.530
C17 3.607 -2.452 0.197
H18 0.725 -0.377 2.451
H19 -1.015 1.048 1.652
H20 -0.139 0.438 -1.137
H21 1.459 1.850 -0.689
H22 -2.607 -0.162 -0.650
H23 -4.910 0.644 -1.065
H24 -3.458 4.658 -1.299
H25 -1.141 3.843 -0.891
H26 2.858 -1.663 2.106
H27 1.134 -3.423 1.812
H28 0.985 -2.993 0.095
H29 2.896 -4.551 -0.269
H30 3.443 -4.280 1.395
H31 4.646 -2.292 0.470
H32 3.463 -2.175 -0.846

**O=C(O)Cc1cccnc1O**

Bonds of each atom but hydrogen, with their lengths:
O1: C2 1.200
C2: O1 1.200, O3 1.350, C4 1.511
O3: C2 1.350, H12 0.965
C4: C2 1.511, C5 1.494, H13 1.090, H14 1.091
C5: C4 1.494, C6 1.381, C10 1.403
C6: C5 1.381, C7 1.396, H15 1.081
C7: C6 1.396, C8 1.382, H16 1.079
C8: C7 1.382, N9 1.340, H17 1.081
N9: C8 1.340, C10 1.317
C10: C5 1.403, N9 1.317, O11 1.350
O11: C10 1.350, H18 0.965

Double bond: O1=C2
Aromatic bonds: C5:C6, C5:C10, C6:C7, C7:C8, C8:N9, N9:C10

atom x y z
O1 -1.259 2.113 -0.495
C2 -1.888 1.109 -0.683
O3 -3.219 1.106 -0.908
C4 -1.330 -0.294 -0.738
C5 0.058 -0.379 -0.193
C6 1.179 -0.559 -0.979
C7 2.444 -0.607 -0.390
C8 2.529 -0.468 0.982
N9 1.459 -0.293 1.770
C10 0.279 -0.250 1.186
O11 -0.805 -0.074 1.972
H12 -3.497 2.030 -0.876
H13 -2.014 -0.944 -0.193
H14 -1.353 -0.608 -1.783
H15 1.068 -0.658 -2.050
H16 3.334 -0.744 -0.984
H17 3.485 -0.496 1.486
H18 -0.470 0.018 2.872